## Computed conformers (gas phase, atoms numbered as in the SMILES, hydrogens last, ±0.004 eV)

### CN[C@H](Cc1cccc(Cl)c1NO)c1nnc2cccnc2n1

| conformer | shape | ΔE (eV) |
| --- | --- | --- |
| 1 | C1-N2-C3-C4 -63°; N2-C3-C4-C5 86°; C3-C4-C5-C6 -121°; C9-C11-N12-O13 -128°; C11-N12-O13-H35 -124°; hydrogen bond O13-H···N23 2.02 Å | 0.000 |
| 2 | C1-N2-C3-C4 -67°; N2-C3-C4-C5 174°; C3-C4-C5-C6 -93°; C9-C11-N12-O13 -129°; C11-N12-O13-H35 -123°; hydrogen bond O13-H···N15 2.22 Å | 0.001 |
| 3 | C1-N2-C3-C4 -65°; N2-C3-C4-C5 175°; C3-C4-C5-C6 -92°; C9-C11-N12-O13 -131°; C11-N12-O13-H35 -124°; hydrogen bond O13-H···N15 2.23 Å | 0.001 |
| 4 | C1-N2-C3-C4 65°; N2-C3-C4-C5 157°; C3-C4-C5-C6 -86°; C9-C11-N12-O13 -135°; C11-N12-O13-H35 -117°; hydrogen bond O13-H···N23 2.06 Å | 0.017 |
| 5 | C1-N2-C3-C4 64°; N2-C3-C4-C5 86°; C3-C4-C5-C6 -108°; C9-C11-N12-O13 -119°; C11-N12-O13-H35 -120°; hydrogen bond O13-H···N23 2.02 Å | 0.035 |

### CC(C)c1ccc(C=O)s1

| conformer | shape | ΔE (eV) |
| --- | --- | --- |
| 1 | C1-C2-C4-C5 -117°; C6-C7-C8-O9 -180° | 0.000 |
| 2 | C1-C2-C4-C5 -62°; C6-C7-C8-O9 180° | 0.021 |
| 3 | C1-C2-C4-C5 -118°; C6-C7-C8-O9 0° | 0.054 |
| 4 | C1-C2-C4-C5 -62°; C6-C7-C8-O9 0° | 0.073 |

### CN(C)[C@H](CS(C)(=O)=O)N=O

| conformer | shape | ΔE (eV) |
| --- | --- | --- |
| 1 | C1-N2-C4-C5 -166°; N2-C4-C5-S6 72°; C4-C5-S6-C7 -76°; N2-C4-N10-O11 -101° | 0.000 |
| 2 | C1-N2-C4-C5 -163°; N2-C4-C5-S6 151°; C4-C5-S6-C7 79°; N2-C4-N10-O11 117° | 0.039 |
| 3 | C1-N2-C4-C5 -175°; N2-C4-C5-S6 52°; C4-C5-S6-C7 37°; N2-C4-N10-O11 -126° | 0.052 |
| 4 | C1-N2-C4-C5 58°; N2-C4-C5-S6 156°; C4-C5-S6-C7 -73°; N2-C4-N10-O11 -98° | 0.066 |
| 5 | C1-N2-C4-C5 -170°; N2-C4-C5-S6 154°; C4-C5-S6-C7 174°; N2-C4-N10-O11 -97° | 0.067 |

### COC(C)=O

| conformer | shape | ΔE (eV) |
| --- | --- | --- |
| 1 | C1-O2-C3-C4 180° | 0.000 |
| 2 | C1-O2-C3-C4 0° | 0.322 |